Computed positions (Å), displacements from the relaxed shape (Å), forces (eV/Å, ±0.009) and work on the way back, half of force times distance (eV), a distorted molecule. Atoms in the order of the SMILES, hydrogens last

CC#CB(O)O

atom x y z dx dy dz Fx Fy Fz work
C1 -0.30 2.31 -0.82 0.00 0.00 0.00 -0.01 -0.01 0.02 0.00
C2 -0.17 0.94 -0.34 0.00 0.00 0.00 0.00 0.04 -0.01 0.00
C3 -0.08 -0.21 0.04 0.00 0.00 0.00 0.42 -0.10 0.16 0.00
B4 0.08 -1.65 0.54 0.00 0.00 0.00 -3.88 0.32 -1.32 0.00
O5 1.05 -2.30 1.05 -0.21 -0.20 -0.01 9.04 3.78 1.63 1.34
O6 -0.98 -2.50 0.48 0.00 0.00 0.00 -1.97 0.11 -0.66 0.00
H7 0.51 2.93 -0.43 0.00 0.00 0.00 -0.01 -0.02 0.00 0.00
H8 -1.25 2.74 -0.49 0.00 0.00 0.00 0.01 -0.01 0.00 0.00
H9 -0.27 2.34 -1.90 0.00 0.00 0.00 0.00 -0.01 -0.01 0.00
H10 1.94 -1.43 1.05 0.00 0.00 0.00 -3.59 -4.25 0.24 0.00
H11 -0.74 -3.37 0.82 0.00 0.00 0.00 -0.01 0.14 -0.04 0.00

Sum of the work: 1.34 eV. Energy above the relaxed shape: 1.66 eV